Computed positions (nm), relaxed molecules. Atoms in the order of the SMILES, hydrogens last

atom x y z
C1 -0.2673 0.0695 0.2251
S2 -0.2695 -0.0484 0.0933
O3 -0.3105 -0.1742 0.1485
O4 -0.3411 0.0105 -0.0161
C5 -0.0996 -0.0611 0.0479
C6 -0.0188 -0.1546 0.1116
C7 0.1152 -0.1614 0.0754
C8 0.1670 -0.0768 -0.0219
C9 0.0855 0.0172 -0.0867
C10 0.1323 0.1086 -0.1906
C11 0.2551 0.1227 -0.2418
O12 0.3625 0.0489 -0.2021
C13 -0.0495 0.0235 -0.0500
H14 -0.2056 0.0312 0.3059
H15 -0.3707 0.0800 0.2575
H16 -0.2292 0.1640 0.1875
H17 -0.0613 -0.2210 0.1855
H18 0.1799 -0.2337 0.1230
H19 0.2712 -0.0841 -0.0486
H20 0.0577 0.1747 -0.2327
H21 0.2739 0.1959 -0.3191
H22 0.4391 0.0755 -0.2529
H23 -0.1163 0.0931 -0.0990

SMILES: CS(=O)(=O)c1cccc(/C=C\O)c1

---

atom x y z
C1 -0.0938 -0.0715 -0.3446
C2 -0.1273 -0.1302 -0.2447
C3 -0.1662 -0.1982 -0.1212
C4 -0.1269 -0.1197 0.0045
C5 -0.1967 0.0167 0.0158
C6 -0.0977 0.1023 0.0940
C7 0.0357 0.0643 0.0302
C8 0.1612 0.1079 0.1003
C9 0.1611 0.1762 0.2150
C10 0.2892 0.0696 0.0320
C11 0.0245 -0.0890 0.0138
H12 -0.0651 -0.0207 -0.4332
H13 -0.2741 -0.2145 -0.1221
H14 -0.1191 -0.2967 -0.1191
H15 -0.1559 -0.1809 0.0900
H16 -0.2948 0.0092 0.0627
H17 -0.2105 0.0591 -0.0839
H18 -0.0981 0.0729 0.1992
H19 -0.1186 0.2091 0.0887
H20 0.0374 0.1076 -0.0706
H21 0.2540 0.2054 0.2620
H22 0.0695 0.2052 0.2644
H23 0.2988 -0.0388 0.0247
H24 0.3758 0.1081 0.0856
H25 0.2914 0.1086 -0.0700
H26 0.0782 -0.1241 -0.0743
H27 0.0681 -0.1383 0.1009

SMILES: C#CC[C@@H]1CC[C@@H](C(=C)C)C1

---

atom x y z
C1 -0.2416 -0.4071 0.1921
O2 -0.2086 -0.2715 0.1606
C3 -0.2025 -0.2450 0.0288
O4 -0.2247 -0.3274 -0.0562
C5 -0.1597 -0.1042 0.0035
B6 -0.0033 -0.0882 -0.0003
C7 0.0641 0.0481 -0.0308
C8 0.2042 0.0566 -0.0334
C9 0.2694 0.1762 -0.0602
C10 0.1918 0.2883 -0.0843
N11 0.2594 0.4161 -0.1124
O12 0.1891 0.5142 -0.1315
O13 0.3815 0.4161 -0.1146
C14 0.0531 0.2857 -0.0831
C15 -0.0095 0.1648 -0.0563
H16 -0.2424 -0.4126 0.3003
H17 -0.1670 -0.4745 0.1506
H18 -0.3390 -0.4327 0.1514
H19 -0.2016 -0.0718 -0.0920
H20 -0.1995 -0.0381 0.0811
H21 0.0674 -0.1819 0.0207
H22 0.2625 -0.0324 -0.0141
H23 0.3769 0.1839 -0.0624
H24 -0.0023 0.3761 -0.1027
H25 -0.1177 0.1614 -0.0552

SMILES: COC(=O)CBc1ccc([N+](=O)[O-])cc1

---

atom x y z
C1 -0.2249 0.2088 -0.0702
P2 -0.3048 0.0502 -0.0252
C3 -0.1843 -0.0660 -0.1009
C4 -0.2610 0.0392 0.1563
C5 -0.1141 0.0428 0.1836
O6 -0.0466 0.1430 0.1790
S7 -0.0451 -0.1176 0.2187
C8 0.1311 -0.0756 0.2072
C9 0.1769 -0.0659 0.0646
C10 0.1941 0.0582 0.0036
C11 0.2317 0.0673 -0.1300
C12 0.2523 -0.0492 -0.2026
Cl13 0.2983 -0.0388 -0.3693
C14 0.2369 -0.1741 -0.1438
C15 0.1991 -0.1815 -0.0103
H16 -0.1195 0.2118 -0.0426
H17 -0.2346 0.2214 -0.1780
H18 -0.2766 0.2914 -0.0216
H19 -0.0804 -0.0402 -0.0801
H20 -0.2001 -0.0634 -0.2088
H21 -0.2032 -0.1676 -0.0666
H22 -0.3060 -0.0521 0.1954
H23 -0.3080 0.1252 0.2040
H24 0.1829 -0.1552 0.2606
H25 0.1455 0.0182 0.2603
H26 0.1760 0.1483 0.0606
H27 0.2446 0.1634 -0.1776
H28 0.2542 -0.2634 -0.2018
H29 0.1859 -0.2786 0.0356

SMILES: CP(C)CC(=O)SCc1ccc(Cl)cc1

---

atom x y z
C1 0.3057 0.0939 0.2391
C2 0.1788 0.0172 0.2597
O3 0.1669 -0.0802 0.3301
O4 0.0779 0.0724 0.1901
C5 -0.0505 0.0122 0.2061
C6 -0.0734 -0.0995 0.1042
O7 -0.1991 -0.1504 0.1435
O8 0.0263 -0.1971 0.1120
C9 -0.0764 -0.0479 -0.0379
C10 -0.1890 0.0197 -0.0848
C11 -0.1930 0.0712 -0.2135
C12 -0.0837 0.0565 -0.2990
N13 -0.0851 0.1135 -0.4265
C14 0.0293 -0.0107 -0.2522
C15 0.0328 -0.0618 -0.1231
H16 0.3880 0.0406 0.2853
H17 0.3236 0.1073 0.1327
H18 0.2957 0.1926 0.2838
H19 -0.1231 0.0913 0.1900
H20 -0.0609 -0.0283 0.3066
H21 -0.2224 -0.2191 0.0804
H22 0.0529 -0.2058 0.2043
H23 -0.2749 0.0312 -0.0201
H24 -0.2814 0.1234 -0.2480
H25 -0.0232 0.0692 -0.4923
H26 -0.1770 0.1259 -0.4652
H27 0.1150 -0.0226 -0.3172
H28 0.1204 -0.1144 -0.0883

SMILES: CC(=O)OCC(O)(O)c1ccc(N)cc1

---

atom x y z
C1 -0.1742 -0.1865 0.0174
C2 -0.0409 -0.2121 -0.0513
C3 0.0131 -0.0894 -0.1212
O4 0.0387 0.0126 -0.0249
Si5 0.0922 0.1619 -0.0670
C6 0.1062 0.2585 0.0955
N7 0.0727 0.1946 0.2103
O8 0.1446 0.3747 0.0920
H9 -0.2103 -0.2762 0.0675
H10 -0.1648 -0.1076 0.0918
H11 -0.2497 -0.1556 -0.0548
H12 0.0334 -0.2459 0.0212
H13 -0.0514 -0.2912 -0.1258
H14 -0.0596 -0.0527 -0.1945
H15 0.1057 -0.1134 -0.1741
H16 0.2246 0.1561 -0.1317
H17 -0.0031 0.2301 -0.1564
H18 0.0798 0.2434 0.2980
H19 0.0430 0.0989 0.2078

SMILES: CCCO[SiH2]C(N)=O